**Reaction enthalpies from bond strengths (calculated, gas phase, 298.15 K, bond dissociation enthalpies in kcal/mol, ±0.5 kcal/mol)**

NC(=S)Cc1ccco1 + OO -> OC(=S)Cc1ccco1 + NO: ΔH -17.1 kcal/mol
  broken: C-N in NC(=S)Cc1ccco1 100.9, O-O in OO 50.1
  formed: C-O in OC(=S)Cc1ccco1 104.5, N-O in NO 63.6